# Geometry and vibrations (calculated, isolated molecules, Å, at the energy minimum)

## O=C(O)CCOC(=O)/C=C/C1CC1, C9H12O4

Vibrational wavenumbers, cm⁻¹: 27, 34, 65, 82, 91, 106, 133, 171, 196, 276, 313, 367, 401, 433, 436, 519, 568, 589, 708, 730, 746, 782, 821, 835, 858, 869, 901, 923, 959, 980, 1007, 1028, 1046, 1054, 1081, 1099, 1132, 1170, 1188, 1206, 1217, 1241, 1256, 1293, 1302, 1330, 1360, 1395, 1417, 1433, 1475, 1475, 1498, 1514, 1706, 1777, 1821, 3075, 3090, 3142, 3150, 3150, 3154, 3154, 3178, 3202, 3238, 3251, 3778
Zero-point energy: 532 kJ/mol
Entropy at 298.15 K (vibrations below 60 cm^-1 counted as 60): 486.9 J/(mol K)
Rotational constants (GHz): 1.767, 0.332, 0.308

25
O=C(O)CCOC(=O)/C=C/C1CC1 C9H12O4
O -1.2464 -0.5835 -2.9388
C -2.3384 -0.4808 -2.4463
O -3.1168 0.6074 -2.5989
C -3.0087 -1.5210 -1.5914
C -2.9357 -1.1821 -0.1097
O -1.5969 -1.3098 0.3799
C -0.8419 -0.1878 0.3436
O -1.2510 0.8740 -0.0590
C 0.5064 -0.4586 0.8645
C 1.4207 0.5156 0.9019
C 2.7866 0.3575 1.3995
C 3.8923 1.1474 0.7349
C 3.4358 1.5285 2.1040
H -2.5832 1.2605 -3.0679
H -4.0595 -1.5852 -1.8728
H -2.5234 -2.4762 -1.7734
H -3.5148 -1.9042 0.4589
H -3.3026 -0.1766 0.0813
H 0.7177 -1.4629 1.2026
H 1.1315 1.4965 0.5364
H 3.0469 -0.6277 1.7595
H 3.6106 1.7840 -0.0899
H 4.8481 0.6584 0.6316
H 2.8439 2.4249 2.2095
H 4.0787 1.3018 2.9400

## O=C(O)CCOC(=O)/C=C\C1CC1, C9H12O4

Vibrational wavenumbers, cm⁻¹: 25, 36, 46, 66, 76, 101, 145, 179, 229, 270, 284, 331, 420, 451, 477, 526, 586, 652, 655, 724, 730, 778, 803, 835, 840, 863, 910, 911, 942, 964, 1011, 1042, 1052, 1080, 1097, 1107, 1150, 1161, 1169, 1209, 1217, 1225, 1256, 1289, 1302, 1338, 1348, 1390, 1445, 1475, 1475, 1477, 1502, 1512, 1690, 1768, 1814, 3068, 3102, 3117, 3132, 3147, 3152, 3164, 3209, 3236, 3237, 3251, 3772
Zero-point energy: 533 kJ/mol
Entropy at 298.15 K (vibrations below 60 cm^-1 counted as 60): 490.2 J/(mol K)
Rotational constants (GHz): 2.236, 0.263, 0.251

25
O=C(O)CCOC(=O)/C=C\C1CC1 C9H12O4
O -1.8767 -0.2763 4.6576
C -2.4598 0.0259 3.6491
O -3.6077 0.7319 3.6550
C -2.0285 -0.3216 2.2551
C -0.7437 -1.1236 2.2640
O -0.4268 -1.5710 0.9397
C 0.1675 -0.6540 0.1451
O 0.4042 0.4744 0.5098
C 0.4573 -1.2448 -1.1712
C 1.0881 -0.6103 -2.1712
C 1.6170 0.7536 -2.1934
C 1.5759 1.4926 -3.5149
C 2.8801 0.9910 -2.9951
H -3.8095 0.9130 4.5816
H -2.8305 -0.8853 1.7773
H -1.9025 0.6018 1.6911
H -0.8528 -2.0285 2.8530
H 0.0783 -0.5335 2.6593
H 0.1315 -2.2655 -1.3047
H 1.2371 -1.1747 -3.0876
H 1.4842 1.3374 -1.2989
H 1.1341 0.9775 -4.3547
H 1.3778 2.5518 -3.4713
H 3.5830 1.7036 -2.5933
H 3.3226 0.1346 -3.4816

## O=C(O)CCOC(=O)/C=C/CO, C7H10O5

Vibrational wavenumbers, cm⁻¹: 35, 35, 46, 70, 104, 123, 151, 200, 229, 243, 300, 322, 337, 466, 495, 527, 595, 645, 654, 695, 748, 814, 849, 909, 930, 954, 983, 1026, 1050, 1098, 1108, 1135, 1168, 1200, 1219, 1256, 1298, 1308, 1334, 1341, 1389, 1394, 1419, 1450, 1476, 1493, 1502, 1715, 1777, 1815, 3013, 3069, 3080, 3104, 3118, 3165, 3167, 3214, 3770, 3837
Zero-point energy: 454 kJ/mol
Entropy at 298.15 K (vibrations below 60 cm^-1 counted as 60): 479.6 J/(mol K)
Rotational constants (GHz): 3.183, 0.280, 0.278

22
O=C(O)CCOC(=O)/C=C/CO C7H10O5
O 0.9327 2.9174 3.4340
C 0.1328 3.0328 2.5425
O -0.5201 4.1841 2.2920
C -0.2702 1.9485 1.5874
C 0.4800 0.6641 1.8717
O -0.0107 -0.3945 1.0366
C 0.4669 -0.4044 -0.2227
O 1.2373 0.4201 -0.6513
C -0.0803 -1.5498 -0.9771
C 0.3100 -1.7683 -2.2326
C -0.1717 -2.8956 -3.0863
O -1.1830 -3.6823 -2.4957
H -0.2095 4.8216 2.9473
H -1.3458 1.7941 1.6793
H -0.0779 2.2910 0.5715
H 1.5463 0.7935 1.7089
H 0.3086 0.3282 2.8889
H -0.7750 -2.2020 -0.4691
H 1.0302 -1.0894 -2.6763
H 0.6604 -3.5716 -3.2871
H -0.4918 -2.4977 -4.0548
H -1.9693 -3.1399 -2.4069

## O=C(O)CCOC(=O)/C=C\CO, C7H10O5

Vibrational wavenumbers, cm⁻¹: 19, 39, 53, 54, 125, 136, 160, 207, 271, 285, 330, 383, 430, 517, 524, 555, 598, 626, 667, 710, 780, 822, 839, 885, 918, 971, 1004, 1014, 1052, 1063, 1092, 1112, 1177, 1215, 1246, 1255, 1273, 1290, 1327, 1387, 1410, 1437, 1449, 1457, 1461, 1507, 1509, 1689, 1756, 1825, 3026, 3065, 3083, 3114, 3120, 3143, 3165, 3207, 3757, 3770
Zero-point energy: 457 kJ/mol
Entropy at 298.15 K (vibrations below 60 cm^-1 counted as 60): 469.9 J/(mol K)
Rotational constants (GHz): 2.485, 0.365, 0.349

22
O=C(O)CCOC(=O)/C=C\CO C7H10O5
O 3.1058 0.4942 -0.4165
C 2.7838 1.5886 -0.7934
O 3.4150 2.2361 -1.7919
C 1.6725 2.4226 -0.2120
C 0.7131 1.5910 0.5985
O 0.0063 0.7601 -0.3350
C -0.7664 -0.1872 0.2156
O -0.8963 -0.3122 1.4144
C -1.4032 -1.0133 -0.8250
C -2.0145 -2.1774 -0.5737
C -2.1696 -2.8267 0.7811
O -3.0208 -2.1049 1.6463
H 4.1262 1.6533 -2.0869
H 2.1339 3.1798 0.4249
H 1.1599 2.9496 -1.0147
H -0.0020 2.2148 1.1313
H 1.2359 0.9610 1.3135
H -1.3268 -0.6368 -1.8344
H -2.4335 -2.7040 -1.4227
H -1.1814 -2.9606 1.2298
H -2.6181 -3.8092 0.6571
H -2.5201 -1.3187 1.8936

## O=C(O)CCOC(=O)/C=C/S, C6H8O4S

Vibrational wavenumbers, cm⁻¹: 27, 40, 60, 78, 124, 155, 188, 217, 303, 338, 348, 366, 450, 522, 535, 622, 673, 715, 723, 806, 827, 851, 886, 941, 982, 1007, 1016, 1069, 1103, 1179, 1203, 1245, 1286, 1310, 1336, 1341, 1421, 1437, 1467, 1488, 1650, 1768, 1822, 2701, 3060, 3099, 3133, 3165, 3181, 3205, 3770
Zero-point energy: 366 kJ/mol
Entropy at 298.15 K (vibrations below 60 cm^-1 counted as 60): 460.0 J/(mol K)
Rotational constants (GHz): 2.005, 0.347, 0.328

19
O=C(O)CCOC(=O)/C=C/S C6H8O4S
O 0.3553 2.9330 1.2959
C -0.3991 2.6695 0.3978
O -1.7007 3.0185 0.4120
C -0.0284 1.9616 -0.8776
C 1.2106 1.1110 -0.7138
O 0.9560 -0.0016 0.1565
C 0.3349 -1.0504 -0.4170
O -0.0041 -1.0774 -1.5766
C 0.1384 -2.1310 0.5623
C -0.4652 -3.2590 0.1712
S -0.8062 -4.6633 1.1294
H -1.8438 3.4965 1.2386
H -0.8671 1.3700 -1.2362
H 0.1596 2.7339 -1.6271
H 1.5449 0.7405 -1.6791
H 1.9996 1.6712 -0.2229
H 0.4941 -1.9706 1.5696
H -0.7944 -3.3463 -0.8572
H -0.2846 -4.2063 2.2741

## O=C(O)COC(=O)/C=C\B(O)O, C5H7BO6

Vibrational wavenumbers, cm⁻¹: 27, 42, 65, 80, 116, 179, 242, 256, 292, 324, 363, 435, 497, 506, 536, 599, 622, 644, 684, 720, 745, 796, 828, 855, 884, 934, 1040, 1042, 1058, 1095, 1151, 1168, 1218, 1246, 1304, 1335, 1355, 1439, 1452, 1468, 1474, 1674, 1759, 1848, 3096, 3142, 3157, 3190, 3614, 3774, 3855
Zero-point energy: 360 kJ/mol
Entropy at 298.15 K (vibrations below 60 cm^-1 counted as 60): 455.2 J/(mol K)
Rotational constants (GHz): 2.287, 0.415, 0.387

19
O=C(O)COC(=O)/C=C\B(O)O C5H7BO6
O -1.1106 0.6394 -2.5398
C -0.6030 1.6966 -2.3011
O -0.0560 2.5044 -3.2251
C -0.5004 2.3338 -0.9336
O -1.0188 1.4705 0.0602
C -0.2333 0.4183 0.3557
O 0.8680 0.2886 -0.1347
C -0.9082 -0.4656 1.3243
C -0.4103 -1.6069 1.8281
B 0.9586 -2.3608 1.5936
O 1.0744 -3.5212 2.3026
O 1.9661 -1.9659 0.7906
H -0.1545 2.0604 -4.0769
H 0.5374 2.5929 -0.7368
H -1.1127 3.2308 -0.9109
H -1.8925 -0.1209 1.6110
H -1.0735 -2.1138 2.5222
H 1.9163 -3.9484 2.1296
H 1.7531 -1.1322 0.3412